Computed conformers of OCC[C@@H](F)c1ccco1 (gas phase, atoms numbered as in the SMILES, hydrogens last, ±0.1 kcal/mol):

conformer,shape,ΔE (kcal/mol)
1,H11-O1-C2-C3 -172°; O1-C2-C3-C4 63°; C2-C3-C4-F5 60°; C3-C4-C6-C7 133°,0.00
2,H11-O1-C2-C3 178°; O1-C2-C3-C4 -60°; C2-C3-C4-F5 177°; C3-C4-C6-C7 132°,0.19
3,H11-O1-C2-C3 -172°; O1-C2-C3-C4 65°; C2-C3-C4-F5 65°; C3-C4-C6-C7 -113°,1.01
4,H11-O1-C2-C3 51°; O1-C2-C3-C4 -75°; C2-C3-C4-F5 61°; C3-C4-C6-C7 -114°,1.12
5,H11-O1-C2-C3 68°; O1-C2-C3-C4 176°; C2-C3-C4-F5 60°; C3-C4-C6-C7 134°,1.51

19
OCC[C@@H](F)c1ccco1 conformer 1, 0.00 kcal/mol
O -2.631 1.745 0.558
C -1.353 2.110 1.068
C -0.461 0.895 0.969
C -0.254 0.455 -0.465
F 0.347 1.515 -1.160
C 0.589 -0.754 -0.595
C 0.443 -1.900 -1.306
C 1.600 -2.696 -1.030
C 2.356 -1.967 -0.174
O 1.757 -0.782 0.108
H -3.171 2.533 0.496
H -0.927 2.932 0.490
H -1.432 2.423 2.112
H 0.509 1.109 1.418
H -0.913 0.069 1.520
H -1.210 0.268 -0.949
H -0.385 -2.143 -1.948
H 1.835 -3.672 -1.416
H 3.301 -2.140 0.305

19
OCC[C@@H](F)c1ccco1 conformer 2, 0.19 kcal/mol
O -2.419 -1.101 -0.364
C -1.304 -1.531 0.409
C -1.008 -0.452 1.426
C -0.674 0.875 0.772
F -0.483 1.813 1.792
C 0.533 0.824 -0.086
C 0.779 1.254 -1.349
C 2.134 0.898 -1.640
C 2.602 0.280 -0.529
O 1.641 0.218 0.429
H -2.603 -1.765 -1.030
H -0.433 -1.694 -0.233
H -1.529 -2.467 0.925
H -1.876 -0.306 2.067
H -0.168 -0.759 2.048
H -1.507 1.224 0.165
H 0.080 1.764 -1.987
H 2.684 1.081 -2.546
H 3.550 -0.153 -0.270

19
OCC[C@@H](F)c1ccco1 conformer 3, 1.01 kcal/mol
O 1.693 2.685 -0.473
C 0.332 2.701 -0.060
C -0.238 1.326 -0.328
C 0.418 0.262 0.529
F 0.120 0.517 1.864
C -0.069 -1.112 0.225
C -0.795 -2.014 0.927
C -0.934 -3.157 0.071
C -0.284 -2.853 -1.075
O 0.254 -1.602 -1.002
H 2.107 3.503 -0.195
H 0.253 2.935 1.004
H -0.233 3.449 -0.622
H -1.310 1.319 -0.130
H -0.083 1.067 -1.376
H 1.502 0.315 0.423
H -1.172 -1.881 1.924
H -1.447 -4.078 0.286
H -0.113 -3.382 -1.994

19
OCC[C@@H](F)c1ccco1 conformer 4, 1.12 kcal/mol
O 1.971 2.058 1.946
C 1.075 1.044 2.359
C 0.715 0.071 1.248
C -0.254 0.656 0.242
F 0.320 1.779 -0.360
C -0.621 -0.286 -0.850
C -0.396 -0.293 -2.184
C -1.004 -1.497 -2.676
C -1.544 -2.115 -1.601
O -1.319 -1.388 -0.468
H 1.614 2.456 1.148
H 1.580 0.512 3.162
H 0.159 1.478 2.777
H 1.619 -0.254 0.730
H 0.237 -0.813 1.675
H -1.154 1.007 0.754
H 0.129 0.461 -2.741
H -1.032 -1.847 -3.692
H -2.093 -3.028 -1.469